Relaxed molecules: computed positions (Å); atoms in no particular order

atom x y z
H1 2.402 -0.203 0.136
O2 -0.623 1.388 -1.918
H3 -0.921 3.248 -1.285
H4 -1.408 -2.829 1.859
H5 0.583 3.229 0.894
H6 -1.108 -0.481 2.560
H7 -0.510 -1.917 -2.560
C8 0.441 2.178 0.626
C9 1.571 -0.778 0.523
H10 2.104 -2.539 -0.575
H11 0.192 1.502 2.640
H12 1.055 1.950 -0.247
H13 -2.338 2.165 -1.071
C14 -0.399 -0.936 1.882
H15 1.855 1.485 2.058
H16 -1.073 -0.284 -0.767
C17 0.671 -0.180 1.408
C18 -1.251 2.245 -1.006
C19 0.821 1.269 1.780
C20 -0.167 -0.866 -2.575
C21 -0.572 -2.258 1.481
C22 1.401 -2.097 0.118
O23 0.837 -0.543 -3.152
C24 0.327 -2.841 0.595
H25 0.194 -3.867 0.282
O26 -0.931 1.950 0.320
H27 -2.086 -0.053 -2.200
C28 -1.065 0.061 -1.808

Bonds of each atom but hydrogen, with their lengths:
O2: C18 1.400, C28 1.403
C8: H5 1.094, H12 1.091, C19 1.517, O26 1.424
C9: H1 1.082, C17 1.397, C22 1.390
C14: H6 1.081, C17 1.393, C21 1.392
C17: C9 1.397, C14 1.393, C19 1.503
C18: O2 1.400, H3 1.092, H13 1.092, O26 1.396
C19: C8 1.517, H11 1.091, H15 1.092, C17 1.503
C20: H7 1.106, O23 1.202, C28 1.501
C21: H4 1.081, C14 1.392, C24 1.390
C22: C9 1.390, H10 1.082, C24 1.391
O23: C20 1.202
C24: C21 1.390, C22 1.391, H25 1.081
O26: C8 1.424, C18 1.396
C28: O2 1.403, H16 1.097, C20 1.501, H27 1.100

Double bond: C20=O23
Aromatic bonds: C9:C17, C9:C22, C14:C17, C14:C21, C21:C24, C22:C24

SMILES: O=CCOCOCCc1ccccc1

Atoms in the order of the SMILES: O23, C20, C28, O2, C18, O26, C8, C19, C17, C14, C21, C24, C22, C9

atom x y z
C1 2.960 2.698 0.473
C2 -0.417 -2.713 1.310
C3 2.258 2.246 -0.395
N4 -2.155 0.322 0.118
C5 -1.202 -0.748 -0.162
H6 -0.450 1.611 -0.326
N7 0.196 1.088 -0.897
H8 -1.620 -1.579 -0.737
O9 -1.636 -2.153 1.824
C10 1.384 1.708 -1.441
H11 1.906 0.937 -2.006
H12 3.586 3.091 1.235
C13 -0.710 -1.296 1.149
H14 1.109 2.507 -2.129
H15 -2.702 0.532 -0.707
H16 -0.538 -3.370 0.460
H17 0.290 -3.026 2.065
C18 0.011 -0.251 -0.942
H19 -0.219 -0.577 1.797
O20 0.750 -1.031 -1.519
H21 -2.803 0.008 0.829

Bonds of each atom but hydrogen, with their lengths:
C1: C3 1.204, H12 1.062
C2: O9 1.437, C13 1.456, H16 1.081, H17 1.081
C3: C1 1.204, C10 1.465
N4: C5 1.460, H15 1.012, H21 1.012
C5: N4 1.460, H8 1.094, C13 1.504, C18 1.525
N7: H6 1.008, C10 1.446, C18 1.352
O9: C2 1.437, C13 1.431
C10: C3 1.465, N7 1.446, H11 1.089, H14 1.090
C13: C2 1.456, C5 1.504, O9 1.431, H19 1.085
C18: C5 1.525, N7 1.352, O20 1.220
O20: C18 1.220

Double bond: C18=O20
Triple bond: C1#C3

SMILES: C#CCNC(=O)[C@H](N)[C@@H]1CO1

Atoms in the order of the SMILES: C1, C3, C10, N7, C18, O20, C5, N4, C13, C2, O9